# Computed enthalpies of homolysis (gas phase, 298.15 K, ±0.03 eV)

## Nc1nc2ccc(Cc3ccccc3)cc2[nH]1

bond: radicals formed; enthalpy of homolysis (eV)
C-H: Nc1nc2[c]cc(Cc3ccccc3)cc2[nH]1 + [H] (hydrogen atom); 4.954
C-H: Nc1nc2ccc(Cc3ccccc3)[c]c2[nH]1 + [H] (hydrogen atom); 4.927
C-H: Nc1nc2c[c]c(Cc3ccccc3)cc2[nH]1 + [H] (hydrogen atom); 4.894
C-H: Nc1nc2ccc(Cc3cc[c]cc3)cc2[nH]1 + [H] (hydrogen atom); 4.891
C-H: Nc1nc2ccc(Cc3[c]cccc3)cc2[nH]1 + [H] (hydrogen atom); 4.879
C-H: Nc1nc2ccc(Cc3c[c]ccc3)cc2[nH]1 + [H] (hydrogen atom); 4.874
C-N: [NH2] (amino radical) + [c]1nc2ccc(Cc3ccccc3)cc2[nH]1; 4.828
C-C: Nc1nc2cc[c]cc2[nH]1 + [CH2]c1ccccc1 (benzyl radical); 3.946
C-C: [CH2]c1ccc2nc(N)[nH]c2c1 + [c]1ccccc1 (phenyl radical); 3.900
N-H: [NH]c1nc2ccc(Cc3ccccc3)cc2[nH]1 + [H] (hydrogen atom); 3.733
N-H: NC1=Nc2ccc(Cc3ccccc3)cc2[N]1 + [H] (hydrogen atom); 3.719
C-H: Nc1nc2ccc([CH]c3ccccc3)cc2[nH]1 + [H] (hydrogen atom); 3.569

## Nc1nc2ccccc2[nH]1

C-H: Nc1nc2[c]cccc2[nH]1 + [H] (hydrogen atom); 4.960
C-H: Nc1nc2ccc[c]c2[nH]1 + [H] (hydrogen atom); 4.914
C-H: Nc1nc2cc[c]cc2[nH]1 + [H] (hydrogen atom); 4.908
C-H: Nc1nc2c[c]ccc2[nH]1 + [H] (hydrogen atom); 4.898
C-N: [NH2] (amino radical) + [c]1nc2ccccc2[nH]1; 4.836
N-H: NC1=Nc2ccccc2[N]1 + [H] (hydrogen atom); 3.778
N-H: [NH]c1nc2ccccc2[nH]1 + [H] (hydrogen atom); 3.773

## O=C(O)c1ccc2nc(-c3ccccc3)[nH]c2c1

C-C: O=C(O)c1ccc2n[c][nH]c2c1 + [c]1ccccc1 (phenyl radical); 5.412
C-H: O=C(O)c1c[c]c2nc(-c3ccccc3)[nH]c2c1 + [H] (hydrogen atom); 4.982
C-H: O=C(O)c1[c]c2[nH]c(-c3ccccc3)nc2cc1 + [H] (hydrogen atom); 4.974
C-H: O=C(O)c1[c]cc2nc(-c3ccccc3)[nH]c2c1 + [H] (hydrogen atom); 4.949
C-H: O=C(O)c1ccc2nc(-c3cc[c]cc3)[nH]c2c1 + [H] (hydrogen atom); 4.903
C-H: O=C(O)c1ccc2nc(-c3c[c]ccc3)[nH]c2c1 + [H] (hydrogen atom); 4.897
C-H: O=C(O)c1ccc2nc(-c3[c]cccc3)[nH]c2c1 + [H] (hydrogen atom); 4.832
C-O: O=[C]c1ccc2nc(-c3ccccc3)[nH]c2c1 + [OH] (hydroxyl radical); 4.740
O-H: [O]C(=O)c1ccc2nc(-c3ccccc3)[nH]c2c1 + [H] (hydrogen atom); 4.730
C-C: O=[C]O + [c]1ccc2nc(-c3ccccc3)[nH]c2c1; 4.700
N-H: O=C(O)c1ccc2c(c1)[N]C(c1ccccc1)=N2 + [H] (hydrogen atom); 4.209